Computed positions (Å), displacements from the relaxed shape (Å), forces (eV/Å, ±0.009) and work on the way back, half of force times distance (eV), distorted molecules. Atoms in the order of the SMILES, hydrogens last

## C=C(C)[C@H]1CC[C@@H]1SC

atom x y z dx dy dz Fx Fy Fz work
C1 1.446 1.678 -1.909 0.020 0.017 0.016 -0.884 -2.335 -0.383 0.032
C2 1.041 0.449 -1.443 -0.015 -0.020 0.011 1.121 2.051 -0.781 0.033
C3 0.777 -0.720 -2.347 0.010 -0.025 0.011 0.757 0.483 -1.188 0.009
C4 0.925 0.202 0.010 0.020 0.005 0.002 -0.801 -0.096 0.627 0.008
C5 0.921 1.368 1.038 -0.004 0.030 -0.009 0.534 -0.465 0.565 0.011
C6 -0.171 0.605 1.860 -0.011 0.024 0.016 1.151 -0.783 -1.214 0.025
C7 -0.484 -0.179 0.567 0.013 0.011 0.018 -0.183 0.028 -0.434 0.005
S8 -0.863 -1.932 0.644 0.007 0.009 0.015 -0.150 -0.016 0.028 0.000
C9 -2.482 -1.809 1.453 -0.014 0.031 0.000 0.457 -1.263 0.011 0.023
H10 1.635 2.519 -1.289 -0.002 0.027 -0.024 0.122 0.371 0.492 0.001
H11 1.536 1.814 -2.983 0.002 -0.016 0.004 0.055 0.073 0.149 0.000
H12 -0.243 -1.037 -2.212 0.013 0.009 0.008 -0.393 -0.338 -0.042 0.004
H13 0.937 -0.441 -3.440 0.026 -0.013 -0.037 -0.199 -0.361 1.416 0.026
H14 1.442 -1.568 -2.098 0.023 -0.031 0.020 -0.327 0.327 -0.101 0.010
H15 1.605 -0.600 0.306 -0.004 -0.015 -0.005 0.190 0.100 0.131 0.001
H16 1.884 1.573 1.545 0.016 0.025 0.000 -0.584 -0.001 -0.267 0.005
H17 0.524 2.278 0.599 -0.004 0.020 -0.023 -0.014 0.052 -0.015 -0.001
H18 0.257 -0.088 2.577 -0.020 0.003 -0.004 0.174 0.074 0.174 0.002
H19 -0.973 1.130 2.289 -0.018 -0.034 -0.013 -0.914 0.856 0.582 0.010
H20 -1.261 0.312 -0.038 0.011 -0.014 -0.015 0.185 0.004 0.213 0.001
H21 -3.181 -1.275 0.831 -0.005 -0.001 -0.019 -0.198 0.363 -0.006 0.000
H22 -2.850 -2.847 1.579 -0.012 0.008 0.005 0.205 0.583 -0.074 -0.001
H23 -2.326 -1.387 2.436 0.042 -0.007 0.002 -0.304 0.296 0.112 0.007

Sum of the work: 0.211 eV. Energy above the relaxed shape: 0.215 eV

## CO/C=C\C=C\[SiH3]

atom x y z dx dy dz Fx Fy Fz work
C1 -0.984 -2.720 1.737 0.075 0.029 -0.033 -2.250 -1.984 1.542 0.139
O2 -0.800 -1.596 0.922 -0.026 0.056 0.004 -0.124 -2.825 -0.698 0.079
C3 -0.778 -0.467 1.581 -0.044 -0.011 0.029 1.235 1.809 -0.379 0.043
C4 -0.225 0.586 0.929 0.059 -0.070 -0.021 -0.997 2.019 1.635 0.117
C5 0.281 0.696 -0.427 0.051 0.004 -0.023 -0.094 0.609 0.233 0.004
C6 0.694 1.865 -1.023 0.026 0.056 -0.006 -0.837 -0.987 1.045 0.042
Si7 1.256 1.849 -2.782 -0.076 0.043 -0.041 2.760 -0.786 1.140 0.145
H8 -1.182 -3.678 1.144 -0.039 -0.054 0.009 0.891 1.579 0.389 0.058
H9 -0.158 -2.885 2.511 0.096 0.015 0.020 -1.026 0.335 -1.194 0.059
H10 -2.025 -2.629 2.294 -0.026 -0.035 -0.008 2.061 0.092 -0.643 0.026
H11 -1.107 -0.489 2.626 -0.004 -0.043 0.055 -0.019 0.331 -0.482 0.020
H12 -0.377 1.536 1.475 -0.062 -0.038 -0.045 0.475 -0.469 -0.301 -0.001
H13 0.264 -0.244 -0.933 0.009 0.013 -0.004 0.235 -0.348 -0.709 0.000
H14 0.636 2.751 -0.367 0.011 0.013 0.087 0.133 -0.294 -0.561 0.026
H15 0.513 2.696 -3.645 -0.036 -0.007 -0.027 -0.561 0.656 -0.706 -0.017
H16 1.255 0.406 -3.234 -0.014 -0.025 0.041 -0.133 0.646 0.060 0.006
H17 2.806 2.307 -2.719 0.072 0.033 0.055 -1.749 -0.383 -0.370 0.079

Sum of the work: 0.824 eV. Energy above the relaxed shape: 0.840 eV